# Vibrations of COC(=O)c1c(OC)cnc(O)c1C#N, C9H8N2O4, calculated (isolated molecules, harmonic)

Frequencies (harmonic, cm-1): 22, 63, 77, 82, 121, 131, 148, 154, 194, 239, 261, 276, 328, 336, 361, 422, 445, 454, 469, 508, 588, 589, 618, 681, 727, 754, 797, 820, 909, 922, 977, 1045, 1125, 1167, 1183, 1184, 1212, 1226, 1241, 1281, 1328, 1336, 1365, 1473, 1478, 1496, 1498, 1505, 1508, 1514, 1524, 1637, 1646, 1805, 2285, 3027, 3072, 3098, 3158, 3170, 3192, 3213, 3790
Zero-point energy: 438 kJ/mol
Entropy at 298.15 K (vibrations below 60 cm^-1 counted as 60): 502.8 J/(mol K)
Rotational constants (GHz): 0.685, 0.637, 0.354